**Enthalpies of isomers, computed (isolated molecules, 298.15 K, ±0.6 kcal/mol)**

**C10H12N2O**

isomer: relative enthalpy (kcal/mol)
C=C[C@@H](OC=N)c1ccc(N)cc1: 0.0
C=C[C@@H](OC(C)=N)c1ccncc1: 1.4
C=CC/C(=N\O)c1ccc(N)cc1: 22.7
Nc1ccc([C@@H]2N[C@H]2[C@H]2CO2)cc1: 27.6
C=C[C@@H](CC#N)OC/C=C/CC#N: 28.1

**C13H19N3O**

NC(=O)[C@@H]1CNC[C@H]2CCc3c[nH]cc3C[C@@H]21: 0.0
O=C(NC1CCCCCCC1)c1cnccn1: 13.0
CC(=O)N[C@@H]1CC[C@H]2Cc3cn[nH]c3[C@H]2CC1: 16.6
O=Cc1[nH]ccc1CN[C@@]12CCCN[C@@H]1CC2: 44.0
NN/C(=C/[C@@H]1NCCCCO1)c1ccccc1: 59.8
c1cc(/N=N/[C@@H]2CC[C@H]3CCCC[C@H]3C2)no1: 69.2

**C4H6BFO2**

OB(O)C#CCCF: 0.0
OB(O)C=C=CCF: 2.7
OB(O)[C@@H]1[C@H]2[C@@H](F)[C@@H]12: 16.4